Computed electron affinities of radicals (isolated molecules, 298.15 K, machine-learned potential, ±0.5 kcal/mol)

radical,anion,electron affinity (kcal/mol)
N#CC1CCCCC1C[NH],N#CC1CCCCC1C[NH-],26.6
N#C[C]1CCCCC1C1CC1,N#C[C-]1CCCCC1C1CC1,31.1
N#C[C]1CCCCC1CN,N#C[C-]1CCCCC1CN,33.4
N#C[C]1CCCCC1CO,N#C[C-]1CCCCC1CO,36.6
N#C[C]1CCCCC1C(N)=O,N#C[C-]1CCCCC1C(N)=O,41.0
N#C[C]1CCCCC1C#N,N#C[C-]1CCCCC1C#N,43.2
N#CC1CCCC[C]1C(N)=O,N#CC1CCCC[C-]1C(N)=O,45.0
N#CC1CCCCC1C[O],N#CC1CCCCC1C[O-],54.0
N#CC1CCCCC1C([NH])=O,N#CC1CCCCC1C([NH-])=O,78.0